# Calculated bonds broken and formed (isolated molecules, 298.15 K, bond dissociation enthalpies in kcal/mol, ±0.5 kcal/mol)

Cc1nccc(S)n1 + bromine, BrBr -> bromomethane, CBr + Sc1ccnc(Br)n1; broken C-C in Cc1nccc(S)n1 102.9, Br-Br in bromine, BrBr 46.0; formed C-Br in bromomethane, CBr 70.2, C-Br in Sc1ccnc(Br)n1 77.7; ΔH 148.9 - 147.9 = 1.0 kcal/mol

ClCc1ccncn1 + chlorine, ClCl -> hydrogen chloride, Cl + ClC(Cl)c1ccncn1; broken H-C in ClCc1ccncn1 86.8, Cl-Cl in chlorine, ClCl 57.8; formed H-Cl in hydrogen chloride, Cl 103.0, C-Cl in ClC(Cl)c1ccncn1 67.4; ΔH 144.6 - 170.4 = -25.8 kcal/mol

Clc1ncccn1 + bromine, BrBr -> Clc1ncc(Br)cn1 + hydrogen bromide, Br; broken C-H in Clc1ncccn1 115.5, Br-Br in bromine, BrBr 46.0; formed C-Br in Clc1ncc(Br)cn1 82.4, H-Br in hydrogen bromide, Br 87.2; ΔH 161.5 - 169.6 = -8.1 kcal/mol